Distorted molecules, calculated positions (Å) and forces (eV/Å, ±0.009). Atoms in the order of the SMILES, hydrogens last

CS[C@H]1COC(=O)[C@@H]1CC(C)=O

Energy above the relaxed shape: 4.827 eV

{"atoms": ["C", "S", "C", "C", "O", "C", "O", "C", "C", "C", "C", "O", "H", "H", "H", "H", "H", "H", "H", "H", "H", "H", "H", "H"],
 "positions": [[0.7, 2.413, -1.016], [-0.916, 1.581, -1.544], [-0.096, -0.315, -1.426], [0.732, -0.624, -2.494], [1.559, -2.017, -1.945], [1.261, -1.983, -0.437], [1.564, -3.018, 0.276], [0.524, -0.802, -0.083], [-0.438, -1.052, 1.063], [-0.668, 0.284, 1.751], [-1.948, 0.381, 2.708], [0.148, 1.241, 2.019], [0.366, 3.458, -1.301], [1.589, 2.147, -1.656], [0.914, 2.208, 0.044], [-1.034, -0.971, -1.452], [1.655, 0.13, -2.419], [0.471, -0.951, -3.331], [1.336, -0.012, 0.274], [0.035, -1.746, 1.813], [-1.411, -1.452, 0.779], [-2.1, -0.683, 3.355], [-1.708, 1.168, 3.513], [-2.721, 0.481, 2.054]],
 "forces": [[-0.89, 0.663, -1.352], [3.023, -2.564, 0.769], [-6.023, 0.054, 3.161], [9.301, 1.52, 6.494], [-2.256, 2.336, 3.333], [2.778, -7.011, -1.595], [-1.32, 5.277, -3.276], [1.081, 3.112, 0.262], [0.822, 1.352, 0.274], [0.728, 2.847, 5.285], [3.697, -2.706, 2.927], [-1.787, -3.616, -2.527], [0.991, -0.864, 0.944], [-1.171, 0.118, 0.494], [-0.342, 0.471, -0.436], [0.813, 1.037, -0.331], [-1.909, -1.551, -1.112], [-2.545, -2.048, -7.053], [-1.487, -1.438, -0.487], [-0.451, 0.725, -0.664], [0.143, -0.134, -0.243], [0.428, 2.65, -2.0], [-0.853, -0.969, -1.751], [-2.772, 0.737, -1.114]]}

CP(C)[C@H](C=O)/C=C\Br

Energy above the relaxed shape: 2.676 eV

{"atoms": ["C", "P", "C", "C", "C", "O", "C", "C", "Br", "H", "H", "H", "H", "H", "H", "H", "H", "H", "H"],
 "positions": [[0.552, 1.708, -1.201], [-1.06, 1.06, -0.25], [-1.515, -0.347, -1.517], [-0.332, -0.056, 1.056], [0.218, 1.065, 2.114], [1.243, 1.433, 2.327], [1.022, -0.856, 0.736], [0.873, -2.098, 0.413], [-0.712, -3.276, 0.68], [1.106, 2.282, -0.443], [0.24, 2.236, -2.01], [1.251, 0.829, -1.421], [-1.784, 0.093, -2.395], [-0.584, -0.974, -1.717], [-2.287, -0.899, -1.098], [-1.058, -0.57, 1.422], [-0.679, 1.477, 2.663], [1.841, -0.395, 0.544], [1.724, -2.783, 0.13]],
 "forces": [[0.791, -3.465, 4.117], [1.108, -1.037, -2.348], [3.69, 0.383, 2.216], [8.954, 4.989, -1.435], [-11.516, -3.786, -1.362], [9.417, 2.691, 1.087], [-8.815, -0.699, 0.691], [1.132, -4.564, -0.336], [1.012, 1.161, -0.231], [-0.275, 0.324, -0.507], [-0.629, 1.53, -2.296], [-1.228, 1.123, -0.171], [-0.942, 1.239, -2.378], [-1.272, 0.659, 0.454], [-1.349, -1.181, 0.605], [-4.319, -3.418, 2.581], [0.219, 0.055, -0.105], [5.141, 3.064, -0.827], [-1.116, 0.933, 0.245]]}

C#CCC[C@H](O)[Si](C)(C)C

Energy above the relaxed shape: 1.324 eV

{"atoms": ["C", "C", "C", "C", "C", "O", "Si", "C", "C", "C", "H", "H", "H", "H", "H", "H", "H", "H", "H", "H", "H", "H", "H", "H", "H", "H"],
 "positions": [[-1.964, -3.386, -1.148], [-1.228, -2.664, -1.73], [-0.295, -1.638, -2.27], [0.424, -0.87, -1.258], [-0.45, -0.23, -0.199], [-1.599, 0.598, -0.857], [0.442, 0.996, 1.022], [1.887, 0.172, 1.758], [-0.752, 1.607, 2.227], [1.008, 2.472, -0.092], [-2.703, -4.165, -0.732], [-0.951, -1.004, -2.877], [0.398, -2.173, -2.917], [1.125, -1.399, -0.722], [1.024, -0.189, -1.668], [-0.937, -1.009, 0.444], [-2.198, -0.098, -1.043], [1.536, -0.735, 2.341], [2.458, 0.813, 2.424], [2.566, -0.137, 0.95], [-1.248, 0.801, 2.822], [-1.682, 2.015, 1.72], [-0.348, 2.354, 2.844], [1.468, 3.239, 0.556], [1.857, 2.168, -0.849], [0.101, 2.861, -0.664]],
 "forces": [[-3.492, -3.651, 1.955], [2.143, 2.098, -0.773], [-1.647, -1.86, -1.281], [-2.534, -0.11, 2.358], [-1.397, 1.35, 0.537], [2.613, -0.622, 1.335], [-0.152, 0.633, -2.867], [0.29, -1.449, 0.611], [-3.255, -0.983, -0.294], [0.557, -0.753, -0.906], [1.795, 1.918, -0.911], [0.518, 0.16, -0.099], [0.023, 0.213, -0.256], [1.378, -2.104, 1.254], [1.934, 3.188, -2.184], [0.216, 0.434, -0.708], [-1.182, -0.725, -0.418], [0.616, 0.901, -0.641], [-0.03, 0.061, 0.135], [-0.16, -0.127, 0.324], [0.864, 0.446, -0.055], [1.286, -0.07, 0.201], [0.427, 0.938, 1.031], [-0.406, -0.033, -0.381], [-1.734, 0.467, 1.302], [1.33, -0.32, 0.733]]}

CC(=O)c1ncccc1CF

Energy above the relaxed shape: 1.021 eV

{"atoms": ["C", "C", "O", "C", "N", "C", "C", "C", "C", "C", "F", "H", "H", "H", "H", "H", "H", "H", "H"],
 "positions": [[2.162, -1.378, -0.981], [1.681, -0.136, -0.421], [2.273, 0.899, -0.174], [0.214, -0.248, -0.135], [-0.334, -1.432, -0.434], [-1.633, -1.603, -0.205], [-2.44, -0.607, 0.329], [-1.87, 0.619, 0.638], [-0.512, 0.824, 0.409], [0.107, 2.154, 0.747], [-0.873, 3.0, 1.252], [2.274, -2.184, -0.345], [1.896, -1.614, -1.948], [3.416, -1.083, -1.17], [-2.041, -2.572, -0.458], [-3.49, -0.788, 0.499], [-2.464, 1.418, 1.053], [0.541, 2.629, -0.127], [0.882, 2.053, 1.502]],
 "forces": [[7.545, 2.225, -0.851], [-2.205, 0.712, 0.754], [0.348, -0.596, -0.293], [-0.389, 0.608, 0.309], [-0.116, 0.063, 0.049], [0.005, 0.028, 0.004], [0.047, 0.011, -0.007], [-0.005, 0.003, 0.005], [-0.095, -0.025, 0.011], [-0.047, -0.057, 0.012], [0.011, 0.009, 0.002], [-0.58, -1.594, 1.29], [-1.31, -0.576, -1.725], [-3.178, -0.831, 0.449], [0.0, -0.006, -0.001], [-0.029, -0.005, 0.005], [-0.023, 0.009, 0.008], [0.01, 0.019, -0.03], [0.011, 0.004, 0.009]]}

C=CC[C@H]1C=CCC[C@H]1S(C)(=O)=O

Energy above the relaxed shape: 0.614 eV

{"atoms": ["C", "C", "C", "C", "C", "C", "C", "C", "C", "S", "C", "O", "O", "H", "H", "H", "H", "H", "H", "H", "H", "H", "H", "H", "H", "H", "H", "H", "H"],
 "positions": [[2.035, -0.071, 2.446], [0.766, 0.478, 2.253], [-0.431, -0.318, 1.91], [-1.186, 0.024, 0.628], [-1.545, 1.5, 0.66], [-1.069, 2.391, -0.218], [-0.023, 2.051, -1.24], [0.559, 0.694, -1.062], [-0.511, -0.301, -0.646], [0.029, -1.943, -0.723], [0.222, -2.365, -2.432], [-1.02, -2.787, -0.23], [1.365, -2.071, -0.114], [2.178, -1.123, 2.356], [2.844, 0.583, 2.644], [0.644, 1.565, 2.311], [-0.182, -1.409, 1.951], [-1.135, -0.192, 2.802], [-2.124, -0.543, 0.683], [-2.315, 1.812, 1.372], [-1.387, 3.404, -0.161], [-0.532, 2.103, -2.24], [0.729, 2.826, -1.25], [1.075, 0.361, -1.961], [1.266, 0.723, -0.209], [-1.279, -0.285, -1.456], [1.003, -1.639, -2.893], [-0.706, -2.21, -2.935], [0.523, -3.377, -2.497]],
 "forces": [[-3.545, 1.44, -0.533], [3.137, -0.561, 0.047], [-0.633, -1.443, 2.004], [-1.07, 0.814, 1.643], [-0.471, -0.032, -0.577], [0.463, -0.831, 0.495], [-1.567, 0.666, -1.223], [1.115, -0.557, 1.345], [-0.495, 0.704, -2.497], [2.717, -2.263, 1.036], [1.343, 2.973, -0.693], [-0.406, 0.029, 0.173], [-1.789, 0.422, -0.82], [0.182, -0.496, -0.081], [0.708, 0.327, 0.288], [0.095, -0.367, 0.033], [-0.116, 0.836, -0.21], [0.458, -0.035, -1.247], [0.215, 0.082, -0.103], [0.351, -0.176, -0.086], [-0.258, 0.663, -0.016], [0.434, 0.076, 0.58], [0.35, 0.133, -0.021], [0.108, 0.044, 0.102], [-0.019, -0.087, -0.695], [0.147, 0.0, 0.465], [-1.18, -1.481, 0.75], [-0.694, -0.007, -0.316], [0.42, -0.871, 0.157]]}

C=CCS/C=C\S

Energy above the relaxed shape: 0.271 eV

{"atoms": ["C", "C", "C", "S", "C", "C", "S", "H", "H", "H", "H", "H", "H", "H", "H"],
 "positions": [[-0.495, -0.289, 2.457], [-0.349, -1.125, 1.431], [0.804, -1.258, 0.556], [0.573, -0.764, -1.143], [0.088, 0.901, -0.954], [-0.303, 1.685, -1.966], [-0.435, 1.252, -3.653], [-1.407, -0.261, 3.036], [0.3, 0.386, 2.748], [-1.159, -1.786, 1.146], [1.666, -0.547, 0.987], [1.273, -2.209, 0.545], [0.104, 1.292, 0.054], [-0.579, 2.711, -1.769], [-0.164, -0.052, -3.514]],
 "forces": [[0.188, 0.032, -0.064], [-1.257, -0.566, 0.103], [3.157, 3.177, 1.31], [-0.28, -0.109, -0.667], [0.012, -0.061, 0.122], [0.011, -0.032, -0.004], [-0.001, 0.001, -0.016], [0.006, -0.03, -0.028], [0.028, 0.002, -0.012], [-0.281, 0.045, 0.212], [-1.633, -1.384, -0.834], [0.04, -1.086, -0.147], [0.007, 0.005, 0.019], [0.01, 0.005, -0.002], [-0.008, 0.0, 0.008]]}

FC(F)(F)OCOCOC[SiH3]

Energy above the relaxed shape: 2.655 eV

{"atoms": ["F", "C", "F", "F", "O", "C", "O", "C", "O", "C", "Si", "H", "H", "H", "H", "H", "H", "H", "H", "H"],
 "positions": [[3.599, 0.641, 0.536], [2.288, 0.778, 0.664], [2.009, 2.1, 1.255], [2.144, -0.01, 1.702], [1.453, 0.532, -0.314], [1.718, -0.713, -0.923], [0.795, -1.594, -0.174], [-0.571, -1.729, -0.875], [-1.299, -0.433, -0.798], [-1.617, -0.121, 0.493], [-2.389, 1.694, 0.485], [1.54, -0.671, -1.967], [2.642, -1.081, -0.619], [-1.128, -2.344, -0.37], [-0.388, -2.064, -2.008], [-0.631, -0.169, 1.03], [-2.328, -0.704, 0.97], [-3.586, 1.56, -0.478], [-2.885, 2.008, 1.807], [-1.209, 2.689, -0.034]],
 "forces": [[0.656, 1.306, -2.377], [-0.022, 2.653, 4.39], [0.679, -2.735, -2.365], [-1.824, -1.274, 1.295], [1.338, 1.658, -1.16], [-3.419, -1.517, 2.852], [-1.642, -0.406, -3.071], [4.395, 5.382, -3.492], [1.181, -2.734, -3.06], [2.161, 3.256, 1.323], [1.536, -0.544, -1.851], [-0.271, 0.132, -0.782], [1.717, -0.426, -0.065], [-2.444, -3.916, 2.956], [-0.567, 1.122, 2.55], [-1.163, 0.309, 0.409], [-1.402, -1.811, 0.725], [0.865, 0.369, 0.593], [-0.081, 0.246, 0.479], [-1.693, -1.07, 0.652]]}

CO[C@H]1NC(=O)[C@@H]1S(C)(=O)=O

Energy above the relaxed shape: 0.387 eV

{"atoms": ["C", "O", "C", "N", "C", "O", "C", "S", "C", "O", "O", "H", "H", "H", "H", "H", "H", "H", "H", "H"],
 "positions": [[1.869, 1.916, -1.156], [2.156, 0.733, -0.481], [1.174, -0.211, -0.583], [1.552, -1.467, 0.057], [0.5, -1.477, 0.945], [0.083, -2.303, 1.77], [0.056, -0.111, 0.473], [-1.562, -0.054, -0.222], [-2.631, -0.449, 1.192], [-1.705, -1.075, -1.157], [-1.876, 1.3, -0.578], [1.732, 1.78, -2.209], [0.962, 2.377, -0.729], [2.689, 2.559, -1.055], [0.817, -0.34, -1.601], [2.2, -2.221, -0.222], [0.208, 0.749, 1.196], [-3.585, -0.552, 0.769], [-2.559, 0.342, 1.905], [-2.264, -1.378, 1.577]],
 "forces": [[-1.511, 0.23, 0.214], [0.999, -0.512, 0.286], [0.097, -0.632, 0.157], [0.122, -0.735, 0.102], [-0.107, -2.282, 1.603], [0.945, 1.942, -1.934], [-0.272, 1.605, 0.73], [-1.795, 2.19, 3.088], [2.055, 0.068, -0.874], [0.18, -2.154, -2.09], [0.537, 0.089, -0.272], [-0.32, -0.384, -0.744], [0.237, 0.053, -0.244], [1.13, 0.882, 0.463], [-0.045, 0.058, -0.231], [-0.657, 0.813, 0.226], [-0.264, -1.08, -0.819], [-1.333, -0.049, -0.471], [-0.065, 0.464, 0.406], [0.069, -0.566, 0.401]]}